## Tautomers (computed, isolated molecules, 298.15 K, ±0.02 eV)

{"tautomer_a": "N#CCCC(=O)SCC(=O)O", "tautomer_b": "N#CCC=C(O)SC=C(O)O", "delta_h_a_to_b_ev": 1.539, "delta_g_a_to_b_ev": 1.540, "b_at_equilibrium": "<1"}
{"tautomer_a": "N#CCCC(=O)SCC(=O)O", "tautomer_b": "N#CCC=C(O)SCC(=O)O", "delta_h_a_to_b_ev": 0.697, "delta_g_a_to_b_ev": 0.716, "b_at_equilibrium": "<1"}
{"tautomer_a": "N#CCCC(=O)SCC(=O)O", "tautomer_b": "N#CCCC(=O)SC=C(O)O", "delta_h_a_to_b_ev": 0.836, "delta_g_a_to_b_ev": 0.866, "b_at_equilibrium": "<1"}
{"tautomer_a": "N#CCCC(=O)SCC(N)=O", "tautomer_b": "N#CCCC(=O)SC=C(N)O", "delta_h_a_to_b_ev": 0.897, "delta_g_a_to_b_ev": 0.875, "b_at_equilibrium": "<1"}
{"tautomer_a": "N#CCCC(=O)SCC(N)=O", "tautomer_b": "N#CCC=C(O)SCC(N)=O", "delta_h_a_to_b_ev": 0.644, "delta_g_a_to_b_ev": 0.662, "b_at_equilibrium": "<1"}
{"tautomer_a": "N#CCCC(=O)SCC(N)=O", "tautomer_b": "N#CCC=C(O)SCC(=N)O", "delta_h_a_to_b_ev": 1.271, "delta_g_a_to_b_ev": 1.302, "b_at_equilibrium": "<1"}
{"tautomer_a": "N#CCCC(=O)SCC(N)=O", "tautomer_b": "N#CCC=C(O)SC=C(N)O", "delta_h_a_to_b_ev": 1.573, "delta_g_a_to_b_ev": 1.589, "b_at_equilibrium": "<1"}
{"tautomer_a": "N#CCCC(=O)SCc1ccc(C(F)(F)F)cc1", "tautomer_b": "N#CCC=C(O)SCc1ccc(C(F)(F)F)cc1", "delta_h_a_to_b_ev": 0.754, "delta_g_a_to_b_ev": 0.768, "b_at_equilibrium": "<1"}
{"tautomer_a": "N#CCCSC(=O)CC(F)F", "tautomer_b": "N#CCCSC(O)=CC(F)F", "delta_h_a_to_b_ev": 0.830, "delta_g_a_to_b_ev": 0.849, "b_at_equilibrium": "<1"}
{"tautomer_a": "N#CCCSC(=O)CC=O", "tautomer_b": "N#CCCSC(=O)C=CO", "delta_h_a_to_b_ev": -0.168, "delta_g_a_to_b_ev": -0.124, "b_at_equilibrium": ">99"}
{"tautomer_a": "N#CCCSC(=O)CC=O", "tautomer_b": "N#CCCSC(O)=CC=O", "delta_h_a_to_b_ev": 0.122, "delta_g_a_to_b_ev": 0.176, "b_at_equilibrium": "<1"}
{"tautomer_a": "N#CCSC(=O)CCC(=O)O", "tautomer_b": "N#CCSC(O)=CC=C(O)O", "delta_h_a_to_b_ev": 1.562, "delta_g_a_to_b_ev": 1.588, "b_at_equilibrium": "<1"}
{"tautomer_a": "N#CCSC(=O)CCC(=O)O", "tautomer_b": "N#CCSC(O)=CCC(=O)O", "delta_h_a_to_b_ev": 0.679, "delta_g_a_to_b_ev": 0.706, "b_at_equilibrium": "<1"}
{"tautomer_a": "N#CCSC(=O)CCC(=O)O", "tautomer_b": "N#CCSC(=O)CC=C(O)O", "delta_h_a_to_b_ev": 0.986, "delta_g_a_to_b_ev": 1.008, "b_at_equilibrium": "<1"}